**Bond lengths and angles of CC(C)(C)[C@@H](C#N)CCC#N (computed, isolated molecules, atoms numbered as in the SMILES, hydrogens last)**

bond: length (Å)
C1-C2: 1.528
C2-C3: 1.528
C2-C4: 1.526
C2-C5: 1.551
C5-C6: 1.469
C6#N7: 1.157
C5-C8: 1.534
C8-C9: 1.531
C9-C10: 1.463
C10#N11: 1.156

angle: value (degrees)
C1-C2-C3: 108.7
C1-C2-C4: 109.9
C1-C2-C5: 109.2
C3-C2-C4: 109.5
C3-C2-C5: 108.4
C4-C2-C5: 111.1
C2-C5-C6: 110.6
C2-C5-C8: 115.2
C6-C5-C8: 108.3
C5-C6-N7: 177.4
C5-C8-C9: 112.5
C8-C9-C10: 111.3
C9-C10-N11: 177.3